Geometry and vibrations of CCOC(=O)OCCCO, C6H12O4, computed (gas phase, Å, at the energy minimum):

Vibrational wavenumbers, cm⁻¹: 34, 56, 94, 99, 114, 165, 192, 237, 295, 342, 372, 405, 464, 488, 531, 719, 806, 815, 829, 897, 906, 923, 991, 1018, 1070, 1120, 1124, 1145, 1159, 1212, 1233, 1258, 1302, 1310, 1343, 1382, 1399, 1406, 1426, 1441, 1453, 1472, 1496, 1504, 1516, 1518, 1526, 1805, 2992, 3046, 3052, 3063, 3089, 3099, 3103, 3124, 3130, 3136, 3158, 3822
Zero-point energy: 5.097 eV
Entropy at 298.15 K (vibrations below 60 cm^-1 counted as 60): 442.0 J/(mol K)
Rotational constants (GHz): 2.736, 0.623, 0.550

22
CCOC(=O)OCCCO C6H12O4
H 0.5108 1.0716 1.7175
C 1.7900 2.6160 -0.2551
O 1.5373 2.1634 -1.5712
O -0.7452 -1.3995 -0.8887
C -1.7922 -2.3838 -0.7693
C -3.1230 -1.7300 -0.4854
H 1.7102 -0.2238 1.7727
H 2.5190 3.4176 -0.3538
H 1.0018 1.3685 -1.5053
O -0.5732 -1.3220 1.3673
H 2.7794 1.9957 1.5441
C 2.3390 1.5302 0.6596
H 3.1334 0.9939 0.1393
H -3.3611 -0.9991 -1.2555
C 1.2884 0.5613 1.1490
H -1.5197 -3.0904 0.0110
H 0.8849 3.0465 0.1902
H -3.1077 -1.2381 0.4842
H -3.9063 -2.4871 -0.4740
C -0.2532 -0.9622 0.2656
O 0.6770 -0.0431 -0.0100
H -1.7896 -2.8857 -1.7323